Calculated reaction thermochemistry (gas phase, 298.15 K, ±1.8 kJ/mol)

reaction	reaction enthalpy (kJ/mol)	ΔG (kJ/mol)	log10 K
O=NOCS + O (water) -> OCS + O=NO	13.6	10.2	-1.8